Computed bond dissociation enthalpies (gas phase, 298.15 K, some bonds left out, machine-learned potential, ±2 kJ/mol)

**C=CCC(=O)CC#N**

bond,radicals formed,bond dissociation enthalpy (kJ/mol)
C-C,[CH2]C(=O)CC=C + [C]#N,473
C-H,[CH]=CCC(=O)CC#N + [H] (hydrogen atom),468
C-H,C=[C]CC(=O)CC#N + [H] (hydrogen atom),454
C-C,[CH]=C (vinyl radical) + [CH2]C(=O)CC#N,394
C-H,C=CCC(=O)[CH]C#N + [H] (hydrogen atom),377
C-H,C=C[CH]C(=O)CC#N + [H] (hydrogen atom),336
C-C,C=CC[C]=O + [CH2]C#N,314
C-C,[CH2]C=C (allyl radical) + N#CC[C]=O,300

**C=CCC(=O)CC(=O)OC**

bond,radicals formed,bond dissociation enthalpy (kJ/mol)
C-H,[CH]=CCC(=O)CC(=O)OC + [H] (hydrogen atom),467
C-H,C=[C]CC(=O)CC(=O)OC + [H] (hydrogen atom),451
C-O,C=CCC(=O)C[C]=O + C[O] (methoxy radical),420
C-H,[CH2]OC(=O)CC(=O)CC=C + [H] (hydrogen atom),418
C-C,[CH]=C (vinyl radical) + [CH2]C(=O)CC(=O)OC,395
C-H,C=CCC(=O)[CH]C(=O)OC + [H] (hydrogen atom),388
C-O,C=CCC(=O)CC([O])=O + [CH3] (methyl radical),370
C-C,[CH2]C(=O)CC=C + CO[C]=O,362
C-C,C=CC[C]=O + [CH2]C(=O)OC,328
C-C,[CH2]C=C (allyl radical) + COC(=O)C[C]=O,293

**C=CCC(=O)CC1CC1**

bond,radicals formed,bond dissociation enthalpy (kJ/mol)
C-H,[CH]=CCC(=O)CC1CC1 + [H] (hydrogen atom),465
C-H,C=CCC(=O)CC1[CH]C1 + [H] (hydrogen atom),455
C-H,C=[C]CC(=O)CC1CC1 + [H] (hydrogen atom),454
C-H,C=CCC(=O)C[C]1CC1 + [H] (hydrogen atom),447
C-C,[CH]=C (vinyl radical) + [CH2]C(=O)CC1CC1,395
C-C,[CH2]C(=O)CC=C + [CH]1CC1,388
C-H,C=CCC(=O)[CH]C1CC1 + [H] (hydrogen atom),367
C-H,C=C[CH]C(=O)CC1CC1 + [H] (hydrogen atom),337
C-C,C=CC[C]=O + [CH2]C1CC1,337
C-C,[CH2]C=C (allyl radical) + O=[C]CC1CC1,287

**C=CCC(=O)CC=[N+]=[N-]**

bond,radicals formed,bond dissociation enthalpy (kJ/mol)
C-H,[CH]=CCC(=O)CC=[N+]=[N-] + [H] (hydrogen atom),467
C-H,C=[C]CC(=O)CC=[N+]=[N-] + [H] (hydrogen atom),453
C-H,C=CCC(=O)C[C]=[N+]=[N-] + [H] (hydrogen atom),405
C-C,[CH]=C (vinyl radical) + [CH2]C(=O)CC=[N+]=[N-],395
C-H,C=C[CH]C(=O)CC=[N+]=[N-] + [H] (hydrogen atom),337
C-C,[CH2]C(=O)CC=C + [CH]=[N+]=[N-],334
C-H,C=CCC(=O)[CH]C=[N+]=[N-] + [H] (hydrogen atom),307
C-C,[CH2]C=C (allyl radical) + [N-]=[N+]=CC[C]=O,289
C-C,C=CC[C]=O + [CH2]C=[N+]=[N-],272

**C=CCC(=O)CCC**

bond,radicals formed,bond dissociation enthalpy (kJ/mol)
C-H,[CH]=CCC(=O)CCC + [H] (hydrogen atom),465
C-H,C=[C]CC(=O)CCC + [H] (hydrogen atom),453
C-H,[CH2]CCC(=O)CC=C + [H] (hydrogen atom),425
C-H,C=CCC(=O)C[CH]C + [H] (hydrogen atom),414
C-C,[CH]=C (vinyl radical) + [CH2]C(=O)CCC,395
C-H,C=CCC(=O)[CH]CC + [H] (hydrogen atom),385
C-C,[CH2]CC(=O)CC=C + [CH3] (methyl radical),375
C-C,C=CC[C]=O + [CH2]CC,351
C-C,[CH2]C(=O)CC=C + [CH2]C (ethyl radical),349
C-H,C=C[CH]C(=O)CCC + [H] (hydrogen atom),337
C-C,[CH2]C=C (allyl radical) + CCC[C]=O,287

**C=CCC(=O)CCc1ccccc1**

bond,radicals formed,bond dissociation enthalpy (kJ/mol)
C-H,C=CCC(=O)CCc1cc[c]cc1 + [H] (hydrogen atom),472
C-H,C=CCC(=O)CCc1c[c]ccc1 + [H] (hydrogen atom),471
C-H,C=CCC(=O)CCc1[c]cccc1 + [H] (hydrogen atom),470
C-H,[CH]=CCC(=O)CCc1ccccc1 + [H] (hydrogen atom),466
C-H,C=[C]CC(=O)CCc1ccccc1 + [H] (hydrogen atom),448
C-C,[CH2]CC(=O)CC=C + [c]1ccccc1 (phenyl radical),433
C-C,[CH]=C (vinyl radical) + [CH2]C(=O)CCc1ccccc1,397
C-H,C=CCC(=O)[CH]Cc1ccccc1 + [H] (hydrogen atom),386
C-H,C=CCC(=O)C[CH]c1ccccc1 + [H] (hydrogen atom),372
C-C,C=CC[C]=O + [CH2]Cc1ccccc1,356
C-H,C=C[CH]C(=O)CCc1ccccc1 + [H] (hydrogen atom),340
C-C,[CH2]C(=O)CC=C + [CH2]c1ccccc1 (benzyl radical),305
C-C,[CH2]C=C (allyl radical) + O=[C]CCc1ccccc1,290

**C=CCC(=O)CF**

bond,radicals formed,bond dissociation enthalpy (kJ/mol)
C-H,[CH]=CCC(=O)CF + [H] (hydrogen atom),465
C-H,C=[C]CC(=O)CF + [H] (hydrogen atom),456
C-F,[CH2]C(=O)CC=C + [F] (fluorine atom),437
C-C,[CH]=C (vinyl radical) + [CH2]C(=O)CF,391
C-H,C=CCC(=O)[CH]F + [H] (hydrogen atom),381
C-C,C=CC[C]=O + [CH2]F,348
C-H,C=C[CH]C(=O)CF + [H] (hydrogen atom),335
C-C,[CH2]C=C (allyl radical) + O=[C]CF,294

**C=CCC(=O)CNC(C)=O**

bond,radicals formed,bond dissociation enthalpy (kJ/mol)
C-H,[CH]=CCC(=O)CNC(C)=O + [H] (hydrogen atom),465
N-H,C=CCC(=O)C[N]C(C)=O + [H] (hydrogen atom),458
C-H,C=[C]CC(=O)CNC(C)=O + [H] (hydrogen atom),455
C-H,[CH2]C(=O)NCC(=O)CC=C + [H] (hydrogen atom),412
C-N,C=CCC(=O)C[NH] + C[C]=O (acetyl radical),408
C-C,[CH]=C (vinyl radical) + [CH2]C(=O)CNC(C)=O,394
C-N,[CH2]C(=O)CC=C + CC([NH])=O,382
C-C,C=CCC(=O)CN[C]=O + [CH3] (methyl radical),373
C-H,C=CCC(=O)[CH]NC(C)=O + [H] (hydrogen atom),339
C-H,C=C[CH]C(=O)CNC(C)=O + [H] (hydrogen atom),335
C-C,C=CC[C]=O + [CH2]NC(C)=O,329
C-C,[CH2]C=C (allyl radical) + CC(=O)NC[C]=O,299